Computed bond lengths and angles (isolated molecules, atoms numbered as in the SMILES, hydrogens last):

CCO[C@H]1[C@H](OC)N[C@@H]2CCC[C@@]21OC:

| bond | length (Å) |
| --- | --- |
| C1-C2 | 1.508 |
| C2-O3 | 1.420 |
| O3-C4 | 1.403 |
| C4-C5 | 1.536 |
| C5-O6 | 1.426 |
| O6-C7 | 1.412 |
| C5-N8 | 1.433 |
| N8-C9 | 1.453 |
| C9-C10 | 1.531 |
| C10-C11 | 1.527 |
| C11-C12 | 1.537 |
| C12-C13 | 1.541 |
| C13-O14 | 1.413 |
| O14-C15 | 1.419 |
| C13-C4 | 1.563 |
| C13-C9 | 1.542 |
| C1-H16 | 1.088 |
| C1-H17 | 1.089 |
| C1-H18 | 1.088 |
| C2-H19 | 1.098 |
| C2-H20 | 1.092 |
| C4-H21 | 1.097 |
| C5-H22 | 1.096 |
| C7-H23 | 1.086 |
| C7-H24 | 1.094 |
| C7-H25 | 1.094 |
| N8-H26 | 1.009 |
| C9-H27 | 1.093 |
| C10-H28 | 1.092 |
| C10-H29 | 1.090 |
| C11-H30 | 1.091 |
| C11-H31 | 1.089 |
| C12-H32 | 1.090 |
| C12-H33 | 1.088 |
| C15-H34 | 1.087 |
| C15-H35 | 1.090 |
| C15-H36 | 1.090 |

| angle | value (degrees) |
| --- | --- |
| C1-C2-O3 | 107.9 |
| C2-O3-C4 | 112.4 |
| O3-C4-C5 | 110.3 |
| O3-C4-C13 | 115.2 |
| C5-C4-C13 | 106.5 |
| C4-C5-O6 | 111.6 |
| C4-C5-N8 | 105.7 |
| O6-C5-N8 | 109.5 |
| C5-O6-C7 | 111.9 |
| C5-N8-C9 | 110.2 |
| N8-C9-C10 | 119.2 |
| N8-C9-C13 | 104.7 |
| C10-C9-C13 | 103.8 |
| C9-C10-C11 | 101.9 |

Cc1ccc([C@H]2C(=O)NC(=O)[C@H]2O)cc1:

| bond | length (Å) |
| --- | --- |
| C1-C2 | 1.502 |
| C2:C3 | 1.396 |
| C3:C4 | 1.387 |
| C4:C5 | 1.395 |
| C5-C6 | 1.510 |
| C6-C7 | 1.530 |
| C7=O8 | 1.200 |
| C7-N9 | 1.394 |
| N9-C10 | 1.376 |
| C10=O11 | 1.206 |
| C10-C12 | 1.521 |
| C12-O13 | 1.395 |
| C5:C14 | 1.390 |
| C14:C15 | 1.391 |
| C15:C2 | 1.391 |
| C12-C6 | 1.537 |
| C1-H16 | 1.091 |
| C1-H17 | 1.089 |
| C1-H18 | 1.088 |
| C3-H19 | 1.082 |
| C4-H20 | 1.082 |
| C6-H21 | 1.087 |
| N9-H22 | 1.008 |
| C12-H23 | 1.097 |
| O13-H24 | 0.964 |
| C14-H25 | 1.082 |
| C15-H26 | 1.082 |

| angle | value (degrees) |
| --- | --- |
| C1-C2-C3 | 120.7 |
| C1-C2-C15 | 121.2 |
| C3-C2-C15 | 118.1 |
| C2-C3-C4 | 121.2 |
| C3-C4-C5 | 120.4 |
| C4-C5-C6 | 122.0 |
| C4-C5-C14 | 118.6 |
| C6-C5-C14 | 119.4 |
| C5-C6-C7 | 109.2 |
| C5-C6-C12 | 115.3 |
| C7-C6-C12 | 102.5 |
| C6-C7-O8 | 128.0 |
| C6-C7-N9 | 107.2 |
| O8-C7-N9 | 124.7 |